Calculated reaction enthalpies from bond strengths (isolated molecules, 298.15 K, bond dissociation enthalpies in kcal/mol, from a machine-learned potential, ±0.5 kcal/mol):

CS(=O)(=O)CN=C=N + OO -> CS(=O)(=O)O + N=C=NCO: ΔH -66.2 kcal/mol
  broken: S-C in CS(=O)(=O)CN=C=N 63.7, O-O in OO 50.1
  formed: S-O in CS(=O)(=O)O 90.4, C-O in N=C=NCO 89.6